Isomers (calculated, gas phase, 298.15 K, ±0.3 kcal/mol):

C18H20N2O3

isomer	ΔH relative to the lowest isomer listed (kcal/mol)
COC(=O)c1cnc2c(/N=C/[C@@H]3CCC[C@H]3OC)cccc2c1	0.0
COC(=O)c1cnc2c(/N=C/[C@@H]3CCC[C@@H]3OC)cccc2c1	0.5
COC(=O)c1cnc2c(/N=C\[C@@H]3CCC[C@H]3OC)cccc2c1	0.9
COC(=O)c1cnc2c(/N=C\[C@@H]3CCC[C@@H]3OC)cccc2c1	1.4

C13H18N4O

isomer	ΔH relative to the lowest isomer listed (kcal/mol)
C[C@@H](c1ncc[nH]1)[C@@H]1CCC[C@H]2OCN(C#N)[C@@H]12	0.0
C[C@@H](c1ncc[nH]1)[C@@H]1CCC[C@@H]2OCN(C#N)[C@H]12	4.5
C[C@@H](c1ncc[nH]1)[C@@H]1CCC[C@H]2OCN(C#N)[C@H]12	7.4
C[C@@H](c1ncc[nH]1)[C@H]1CCC[C@@H]2OCN(C#N)[C@@H]12	7.9